Distorted molecules: computed positions (Å) and forces (kcal/mol/Å, ±0.2); atoms in the order of the SMILES, hydrogens last

## CS/C=C(/C1CCC1)C1CC1

Energy above the relaxed shape: 125.2 kcal/mol

atom x y z Fx Fy Fz
C1 3.396 2.091 0.790 -31.6 1.8 -15.3
S2 1.569 2.061 1.363 27.8 -37.7 -48.6
C3 1.114 0.565 0.305 -59.3 13.4 24.6
C4 -0.206 0.088 0.204 71.7 -26.8 26.2
C5 -0.521 -1.274 -0.558 119.9 288.7 -152.0
C6 0.578 -1.710 -1.517 8.0 -12.5 -30.2
C7 -0.652 -2.105 -2.477 79.6 164.6 -83.0
C8 -1.390 -0.795 -1.841 -49.5 -339.5 142.6
C9 -1.340 0.702 0.960 -13.1 36.0 -142.6
C10 -1.307 1.012 2.316 13.9 76.5 69.8
C11 -2.197 -0.075 1.971 -107.6 161.5 -65.4
H12 3.874 1.181 1.119 1.7 -3.1 3.5
H13 3.514 2.198 -0.318 -11.2 -2.8 21.9
H14 3.840 2.953 1.251 4.4 6.6 7.6
H15 1.977 0.117 -0.181 -6.7 1.0 1.9
H16 -0.867 -1.846 0.066 -92.8 -151.6 135.1
H17 1.183 -2.530 -1.226 12.2 -23.8 11.9
H18 1.414 -0.932 -1.899 -62.2 -28.6 14.8
H19 -1.014 -3.035 -2.336 -35.0 -61.8 17.1
H20 -0.464 -1.845 -3.600 -4.0 -27.9 39.1
H21 -1.301 0.028 -2.220 35.3 206.1 -92.6
H22 -2.394 -1.158 -1.613 -11.4 24.9 -10.4
H23 -1.830 1.550 0.142 16.8 -56.6 60.4
H24 -0.423 0.900 2.838 41.2 -27.2 21.8
H25 -1.593 2.021 2.614 -22.8 -8.7 -1.3
H26 -3.293 0.324 1.790 48.5 -40.7 20.3
H27 -1.936 -0.995 2.060 25.8 -131.6 22.8

Bond to hydrogen, length, relaxed length, force on H away from its neighbour:
C1–H12 1.079 1.088 4.4
C1–H13 1.119 1.087 -23.1
C1–H14 1.074 1.088 10.4
C3–H15 1.087 1.084 -6.6
C5–H16 0.914 1.094 222.1
C6–H17 1.060 1.088 28.6
C6–H18 1.204 1.091 -66.4
C7–H19 1.008 1.088 72.0
C7–H20 1.168 1.086 -44.5
C8–H21 0.910 1.090 228.3
C8–H22 1.092 1.088 0.0
C9–H23 1.276 1.085 -82.8
C10–H24 1.033 1.079 49.2
C10–H25 1.090 1.079 -2.4
C11–H26 1.180 1.080 -61.9
C11–H27 0.960 1.080 135.2

## CC(=O)N/C=N/C(=O)CCO

Energy above the relaxed shape: 42.3 kcal/mol

atom x y z Fx Fy Fz
C1 -4.364 -0.946 -0.740 7.5 -68.8 -23.5
C2 -2.900 -1.295 -0.887 28.4 -41.0 -8.2
O3 -2.412 -2.345 -1.300 -30.8 15.1 3.2
N4 -2.043 -0.334 -0.473 -19.1 139.9 73.1
C5 -0.668 -0.320 -0.336 -64.8 -141.0 -75.4
N6 -0.027 0.560 0.188 43.4 83.4 42.8
C7 1.354 0.404 0.079 52.5 13.4 -7.2
O8 1.933 -0.157 -0.849 -21.9 4.7 12.7
C9 2.161 1.109 1.159 4.2 -62.4 5.9
C10 3.713 0.812 1.034 -71.5 -38.5 102.8
O11 4.234 1.382 -0.006 18.3 -15.5 -184.9
H12 -4.857 -1.733 -1.373 2.1 20.5 16.5
H13 -4.675 -1.078 0.286 -1.5 3.3 4.8
H14 -4.577 0.006 -1.121 -7.4 31.5 -7.8
H15 -2.486 0.596 0.024 29.8 -71.3 -41.1
H16 -0.230 -1.254 -0.776 -4.1 19.0 7.5
H17 1.984 2.145 1.089 -4.7 30.5 -1.6
H18 1.718 0.745 2.116 11.5 8.6 -8.4
H19 4.111 1.312 1.936 5.3 -8.8 -5.8
H20 3.910 -0.290 1.127 -5.9 17.9 -0.9
H21 3.901 0.793 -0.933 28.8 59.4 95.6

Bond to hydrogen, length, relaxed length, force on H away from its neighbour:
C1–H12 1.124 1.084 -24.6
C1–H13 1.080 1.090 4.6
C1–H14 1.047 1.088 33.0
N4–H15 1.144 1.007 -87.4
C5–H16 1.122 1.087 -20.4
C9–H17 1.053 1.091 30.9
C9–H18 1.116 1.092 -14.6
C10–H19 1.105 1.088 -6.8
C10–H20 1.123 1.094 -18.7
O11–H21 1.148 0.963 -116.1